Calculated positions (nm), relaxed positions (nm), forces (kJ/mol/nm, ±9) and work on the way back, half of force times distance (kJ/mol), distorted molecules. Atoms in the order of the SMILES, hydrogens last

COC(=O)c1ccno1

atom  x (nm)   y (nm)   z (nm)   x0 (nm)  y0 (nm)  z0 (nm)  Fx (kJ/mol/nm)  Fy (kJ/mol/nm)  Fz (kJ/mol/nm)  work (kJ/mol)
C1    0.1762   0.2209   -0.0555  0.1752   0.2182   -0.0510  258             1261            2533            3.9
O2    0.1264   0.1076   0.0121   0.1234   0.0975   0.0067   -2041           -2255           -370            15.4
C3    0.0030   0.0646   -0.0371  0.0059   0.0596   -0.0426  1424            -1023           106             4.3
O4    -0.0561  0.1146   -0.1279  -0.0559  0.1176   -0.1282  -170            881             -301            1.3
C5    -0.0482  -0.0658  0.0168   -0.0436  -0.0647  0.0200   3440            1405            2000            11.9
C6    -0.1584  -0.1358  -0.0034  -0.1582  -0.1333  -0.0031  -1536           146             -1190           -0.1
C7    -0.1519  -0.2421  0.0854   -0.1490  -0.2419  0.0873   1828            68              1251            3.8
N8    -0.0409  -0.2348  0.1591   -0.0386  -0.2378  0.1578   -659            -931            -127            0.7
O9    0.0297   -0.1263  0.1181   0.0293   -0.1248  0.1154   -1669           780             -1435           2.9
H10   0.1935   0.2062   -0.1588  0.1898   0.2052   -0.1579  40              -191            -922            -0.4
H11   0.0989   0.2950   -0.0324  0.1062   0.3004   -0.0340  573             551             -751            4.2
H12   0.2702   0.2455   0.0019   0.2695   0.2359   -0.0008  -953            -153            -902            2.3
H13   -0.2368  -0.1129  -0.0732  -0.2356  -0.1089  -0.0735  29              33              -39             0.1
H14   -0.2176  -0.3230  0.1007   -0.2182  -0.3227  0.1040   -564            -573            151             0.3

Sum of the work: 50.6 kJ/mol. Energy above the relaxed shape: 51.6 kJ/mol

C/N=C(\C[C@@H]1CO1)C(F)F

atom  x (nm)   y (nm)   z (nm)   x0 (nm)  y0 (nm)  z0 (nm)  Fx (kJ/mol/nm)  Fy (kJ/mol/nm)  Fz (kJ/mol/nm)  work (kJ/mol)
C1    0.2267   -0.0291  0.0529   0.2278   -0.0280  0.0492   268             130             -1177           2.4
N2    0.1240   -0.1309  0.0566   0.1259   -0.1318  0.0567   1619            -629            782             1.9
C3    0.0132   -0.1154  0.0015   0.0138   -0.1123  0.0005   -73             517             -64             0.8
C4    -0.0397  0.0026   -0.0653  -0.0328  0.0089   -0.0767  2533            1371            -5474           44.3
C5    -0.1078  0.0996   0.0130   -0.1033  0.1089   0.0114   -1088           4766            2391            17.8
C6    -0.0938  0.2511   -0.0143  -0.0925  0.2523   -0.0137  391             -2740           388             -1.3
O7    -0.0242  0.1956   0.0946   -0.0191  0.1909   0.0929   166             -1396           -392            4.0
C8    -0.0811  -0.2234  0.0141   -0.0834  -0.2266  0.0114   -1835           -673            -2395           6.4
F9    -0.1986  -0.1697  0.0539   -0.2034  -0.1819  0.0583   -325            -405            783             5.0
F10   -0.1142  -0.2734  -0.1155  -0.1079  -0.2781  -0.1122  752             201             1308            4.1
H11   0.2708   -0.0258  -0.0484  0.2709   -0.0257  -0.0511  -238            -134            154             -0.2
H12   0.1874   0.0703   0.0690   0.1882   0.0706   0.0730   0               247             449             0.9
H13   0.3110   -0.0539  0.1164   0.3071   -0.0526  0.1191   -290            -9              403             1.1
H14   -0.1088  -0.0179  -0.1564  -0.1019  -0.0239  -0.1545  1051            -299            1537            6.0
H15   0.0583   0.0555   -0.1226  0.0521   0.0572   -0.1248  -2467           -1053           1498            5.1
H16   -0.1989  0.0731   0.0699   -0.1915  0.0724   0.0627   697             -37             -482            4.3
H17   -0.0374  0.2851   -0.0974  -0.0318  0.2867   -0.0966  653             36              -670            1.6
H18   -0.1650  0.3175   0.0199   -0.1720  0.3184   0.0181   -1751           1072            270             6.4
H19   -0.0449  -0.3022  0.0740   -0.0465  -0.3054  0.0763   -62             -963            693             2.4

Sum of the work: 112.9 kJ/mol. Energy above the relaxed shape: 116.6 kJ/mol